Calculated geometry (isolated molecules, Å, at the energy minimum)

41
C13H19N3O5S
O 2.111 -2.105 -3.986
O -1.158 -1.642 -1.278
C -1.495 -1.959 4.246
O -1.545 0.233 -3.318
H -1.080 2.310 -3.098
H -0.509 1.302 4.837
H -2.111 0.585 5.061
H 1.039 -1.698 3.189
H -2.570 -1.783 4.241
C 0.777 -0.952 3.940
C -0.729 -0.667 3.947
C -0.847 1.317 -2.731
O 1.167 0.262 -1.375
C 1.397 0.176 -3.983
C -1.460 -0.066 0.434
H -2.779 1.031 -1.774
N -1.030 -0.851 1.453
C -1.827 0.548 -1.958
C -1.437 -0.507 -0.952
C -1.662 1.087 2.211
H 0.289 -1.636 -3.262
H -1.903 1.931 2.832
N -1.854 1.120 0.858
H -1.274 -2.735 3.512
H 2.653 2.600 -4.516
C -1.043 0.370 5.022
H 1.342 -0.045 3.727
H -0.661 -1.780 1.333
C 1.241 -1.319 -3.707
H -0.736 -0.009 5.996
H 0.690 0.467 -4.766
H 3.159 -0.224 -5.064
C -1.142 -0.130 2.608
H 3.661 1.962 -5.626
S 0.920 1.093 -2.517
N 2.779 1.825 -5.154
H 3.464 0.576 -3.535
H 1.087 -1.334 4.914
C 2.807 0.572 -4.411
H -1.211 -2.340 5.227
O 1.478 2.413 -2.577
SMILES: CC(C)(C)c1cnc(C(=O)[C@@H]2O[C@@H]2S(=O)(=O)[C@H](C=O)CN)[nH]1